Reaction enthalpies from bond strengths, computed (gas phase, 298.15 K, bond dissociation enthalpies in kcal/mol, ±0.5 kcal/mol):

CC#CC(Br)CC(N)=O + C → CBr + CC#CCCC(N)=O
Broken: Br-C in CC#CC(Br)CC(N)=O 57.2, C-H in C 104.7
Formed: Br-C in CBr 70.2, C-H in CC#CCCC(N)=O 88.2
ΔH = 161.9 - 158.4 = 3.5 kcal/mol

COC(CCN)=NCC=O + S → NCS + COC(C)=NCC=O
Broken: C-C in COC(CCN)=NCC=O 76.5, S-H in S 90.9
Formed: C-S in NCS 69.1, C-H in COC(C)=NCC=O 95.8
ΔH = 167.4 - 164.9 = 2.5 kcal/mol